# Bond dissociation enthalpies, computed (gas phase, 298.15 K, some bonds left out, machine-learned potential, ±0.5 kcal/mol)

## C=CCC(C#N)C(C)C

{"bond": "C-C", "radicals_formed": "[CH2]C=C + CC(C)[CH]C#N", "bond_dissociation_enthalpy_kcal_per_mol": 67.6}
{"bond": "C-C", "radicals_formed": "C=CC[CH]C#N + C[CH]C", "bond_dissociation_enthalpy_kcal_per_mol": 81.1}
{"bond": "C-H", "radicals_formed": "C=C[CH]C(C#N)C(C)C + [H]", "bond_dissociation_enthalpy_kcal_per_mol": 86.4}
{"bond": "C-C", "radicals_formed": "C=CCC(C#N)[CH]C + [CH3]", "bond_dissociation_enthalpy_kcal_per_mol": 89.6}
{"bond": "C-H", "radicals_formed": "C=CC[C](C#N)C(C)C + [H]", "bond_dissociation_enthalpy_kcal_per_mol": 90.7}
{"bond": "C-H", "radicals_formed": "C=CCC(C#N)[C](C)C + [H]", "bond_dissociation_enthalpy_kcal_per_mol": 98.1}
{"bond": "C-C", "radicals_formed": "[CH]=C + [CH2]C(C#N)C(C)C", "bond_dissociation_enthalpy_kcal_per_mol": 101.3}
{"bond": "C-H", "radicals_formed": "[CH2]C(C)C(C#N)CC=C + [H]", "bond_dissociation_enthalpy_kcal_per_mol": 102.0}
{"bond": "C-H", "radicals_formed": "C=[C]CC(C#N)C(C)C + [H]", "bond_dissociation_enthalpy_kcal_per_mol": 108.1}
{"bond": "C-H", "radicals_formed": "[CH]=CCC(C#N)C(C)C + [H]", "bond_dissociation_enthalpy_kcal_per_mol": 111.2}
{"bond": "C-C", "radicals_formed": "C=CC[CH]C(C)C + [C]#N", "bond_dissociation_enthalpy_kcal_per_mol": 120.7}

## C=CCCC(C#N)C#N

{"bond": "C-C", "radicals_formed": "[CH2]CC=C + N#C[CH]C#N", "bond_dissociation_enthalpy_kcal_per_mol": 79.5}
{"bond": "C-C", "radicals_formed": "[CH2]C=C + [CH2]C(C#N)C#N", "bond_dissociation_enthalpy_kcal_per_mol": 79.5}
{"bond": "C-H", "radicals_formed": "C=CCC[C](C#N)C#N + [H]", "bond_dissociation_enthalpy_kcal_per_mol": 86.1}
{"bond": "C-H", "radicals_formed": "C=C[CH]CC(C#N)C#N + [H]", "bond_dissociation_enthalpy_kcal_per_mol": 86.9}
{"bond": "C-C", "radicals_formed": "[CH]=C + [CH2]CC(C#N)C#N", "bond_dissociation_enthalpy_kcal_per_mol": 101.9}
{"bond": "C-C", "radicals_formed": "C=CCC[CH]C#N + [C]#N", "bond_dissociation_enthalpy_kcal_per_mol": 106.1}
{"bond": "C-H", "radicals_formed": "C=[C]CCC(C#N)C#N + [H]", "bond_dissociation_enthalpy_kcal_per_mol": 108.2}
{"bond": "C-H", "radicals_formed": "[CH]=CCCC(C#N)C#N + [H]", "bond_dissociation_enthalpy_kcal_per_mol": 111.7}

## C=CCCC(C)C#N

{"bond": "C-C", "radicals_formed": "[CH2]C=C + [CH2]C(C)C#N", "bond_dissociation_enthalpy_kcal_per_mol": 77.2}
{"bond": "C-C", "radicals_formed": "[CH2]CC=C + C[CH]C#N", "bond_dissociation_enthalpy_kcal_per_mol": 82.4}
{"bond": "C-C", "radicals_formed": "C=CCC[CH]C#N + [CH3]", "bond_dissociation_enthalpy_kcal_per_mol": 82.8}
{"bond": "C-H", "radicals_formed": "C=C[CH]CC(C)C#N + [H]", "bond_dissociation_enthalpy_kcal_per_mol": 86.3}
{"bond": "C-H", "radicals_formed": "C=CCC[C](C)C#N + [H]", "bond_dissociation_enthalpy_kcal_per_mol": 90.6}
{"bond": "C-H", "radicals_formed": "C=CC[CH]C(C)C#N + [H]", "bond_dissociation_enthalpy_kcal_per_mol": 100.8}
{"bond": "C-C", "radicals_formed": "[CH]=C + [CH2]CC(C)C#N", "bond_dissociation_enthalpy_kcal_per_mol": 101.1}
{"bond": "C-H", "radicals_formed": "[CH2]C(C#N)CCC=C + [H]", "bond_dissociation_enthalpy_kcal_per_mol": 103.5}
{"bond": "C-H", "radicals_formed": "C=[C]CCC(C)C#N + [H]", "bond_dissociation_enthalpy_kcal_per_mol": 107.8}
{"bond": "C-H", "radicals_formed": "[CH]=CCCC(C)C#N + [H]", "bond_dissociation_enthalpy_kcal_per_mol": 111.6}
{"bond": "C-C", "radicals_formed": "C=CCC[CH]C + [C]#N", "bond_dissociation_enthalpy_kcal_per_mol": 120.4}

## CC#CC(C#N)CC

{"bond": "C-C", "radicals_formed": "CC#C[CH]C#N + [CH2]C", "bond_dissociation_enthalpy_kcal_per_mol": 72.1}
{"bond": "C-H", "radicals_formed": "CC#C[C](C#N)CC + [H]", "bond_dissociation_enthalpy_kcal_per_mol": 81.5}
{"bond": "C-H", "radicals_formed": "[CH2]C#CC(C#N)CC + [H]", "bond_dissociation_enthalpy_kcal_per_mol": 91.7}
{"bond": "C-C", "radicals_formed": "[CH2]C(C#N)C#CC + [CH3]", "bond_dissociation_enthalpy_kcal_per_mol": 92.9}
{"bond": "C-H", "radicals_formed": "CC#CC(C#N)[CH]C + [H]", "bond_dissociation_enthalpy_kcal_per_mol": 100.9}
{"bond": "C-H", "radicals_formed": "[CH2]CC(C#N)C#CC + [H]", "bond_dissociation_enthalpy_kcal_per_mol": 102.0}
{"bond": "C-C", "radicals_formed": "CC#C[CH]CC + [C]#N", "bond_dissociation_enthalpy_kcal_per_mol": 106.1}
{"bond": "C-C", "radicals_formed": "[C]#CC + CC[CH]C#N", "bond_dissociation_enthalpy_kcal_per_mol": 112.8}
{"bond": "C-C", "radicals_formed": "[CH3] + [C]#CC(C#N)CC", "bond_dissociation_enthalpy_kcal_per_mol": 127.0}